## Reaction energies, computed (gas phase, 298.15 K, from a machine-learned potential, ±3 kJ/mol)

{"reaction": "CC(=O)OC1CCC(CCl)CC1 = C=C1CCC(OC(C)=O)CC1 + hydrogen chloride (Cl)", "reaction_enthalpy_kj_per_mol": 57.6, "delta_g_kj_per_mol": 12.4}
{"reaction": "CC(=O)OC1CCC(CCl)CC1 + water (O) = acetic acid (CC(=O)O) + OC1CCC(CCl)CC1", "reaction_enthalpy_kj_per_mol": 18.6, "delta_g_kj_per_mol": 12.4}
{"reaction": "CC(=O)OC1CCC(CCl)CC1 + chlorine (ClCl) = CC(=O)OC1(Cl)CCC(CCl)CC1 + hydrogen chloride (Cl)", "reaction_enthalpy_kj_per_mol": -122.7, "delta_g_kj_per_mol": -117.5}
{"reaction": "CC(=O)OC1CCC(CCl)CC1 + chlorine (ClCl) = CC(=O)OC1CCC(C(Cl)Cl)CC1 + hydrogen chloride (Cl)", "reaction_enthalpy_kj_per_mol": -113.4, "delta_g_kj_per_mol": -109.8}
{"reaction": "CC(=O)OC1CCC(CCl)CC1 + methane (C) = CC(=O)OC1CCC(C)CC1 + chloromethane (CCl)", "reaction_enthalpy_kj_per_mol": 19.1, "delta_g_kj_per_mol": 13.0}
{"reaction": "CC(=O)OC1CCC(CCl)CC1 + water (O) = CC(=O)OC1CCC(CO)CC1 + hydrogen chloride (Cl)", "reaction_enthalpy_kj_per_mol": 28.8, "delta_g_kj_per_mol": 30.1}
{"reaction": "CC(=O)C(N)(O)CCC#N + chlorine (ClCl) = CC(=O)C(N)(O)CC(Cl)C#N + hydrogen chloride (Cl)", "reaction_enthalpy_kj_per_mol": -96.4, "delta_g_kj_per_mol": -92.6}
{"reaction": "CC(=O)C(N)(O)CCC#N + hydroxylamine (NO) = CC(=NO)C(N)(O)CCC#N + water (O)", "reaction_enthalpy_kj_per_mol": -47.7, "delta_g_kj_per_mol": -38.3}
{"reaction": "CC(=O)C(N)(O)CCC#N + methylamine (CN) = CN=C(C)C(N)(O)CCC#N + water (O)", "reaction_enthalpy_kj_per_mol": -14.6, "delta_g_kj_per_mol": -9.2}
{"reaction": "CC(=O)C(N)(O)CCC#N + hydrogen cyanide (C#N) = CC(O)(C#N)C(N)(O)CCC#N", "reaction_enthalpy_kj_per_mol": -42.3, "delta_g_kj_per_mol": 9.7}
{"reaction": "CC(=O)C(N)(O)CCC#N + chlorine (ClCl) = CC(=O)C(N)(O)C(Cl)CC#N + hydrogen chloride (Cl)", "reaction_enthalpy_kj_per_mol": -115.3, "delta_g_kj_per_mol": -110.5}
{"reaction": "CC(=O)C(N)(O)CCC#N = CC(=O)C(N)=CCC#N + water (O)", "reaction_enthalpy_kj_per_mol": 41.7, "delta_g_kj_per_mol": -5.6}
{"reaction": "CC(=O)C(N)(O)CCC#N + water (O) = CC(O)(O)C(N)(O)CCC#N", "reaction_enthalpy_kj_per_mol": -26.8, "delta_g_kj_per_mol": 28.0}
{"reaction": "CC(=O)C(N)(O)CCC#N + methanol (CO) = COC(C)(O)C(N)(O)CCC#N", "reaction_enthalpy_kj_per_mol": -43.9, "delta_g_kj_per_mol": 19.5}
{"reaction": "C#CN(O)c1[nH]cnc1C(C)=O + methane (C) = C#CN(O)c1[nH]cnc1C=O + ethane (CC)", "reaction_enthalpy_kj_per_mol": 44.6, "delta_g_kj_per_mol": 42.8}
{"reaction": "C#CN(O)c1[nH]cnc1C(C)=O + chlorine (ClCl) = C#CN(O)c1[nH]c(Cl)nc1C(C)=O + hydrogen chloride (Cl)", "reaction_enthalpy_kj_per_mol": -111.4, "delta_g_kj_per_mol": -109.6}
{"reaction": "C#CN(O)c1[nH]cnc1C(C)=O + hydrogen cyanide (C#N) = C#CN(O)c1[nH]cnc1C(C)(O)C#N", "reaction_enthalpy_kj_per_mol": -14.9, "delta_g_kj_per_mol": 33.9}
{"reaction": "C#CN(O)c1[nH]cnc1C(C)=O + nitric acid (O[N+](=O)[O-]) = C#CN(O)c1[nH]c([N+](=O)[O-])nc1C(C)=O + water (O)", "reaction_enthalpy_kj_per_mol": -104.0, "delta_g_kj_per_mol": -98.4}
{"reaction": "C#CN(O)c1[nH]cnc1C(C)=O + methylamine (CN) = C#CN(O)c1[nH]cnc1C(C)=NC + water (O)", "reaction_enthalpy_kj_per_mol": -9.4, "delta_g_kj_per_mol": -3.7}
{"reaction": "C#CN(O)c1[nH]cnc1C(C)=O + hydrogen ([H][H]) = C=CN(O)c1[nH]cnc1C(C)=O", "reaction_enthalpy_kj_per_mol": -207.5, "delta_g_kj_per_mol": -169.4}
{"reaction": "C#CN(O)c1[nH]cnc1C(C)=O + methanol (CO) = C#CN(O)c1[nH]cnc1C(C)(O)OC", "reaction_enthalpy_kj_per_mol": -14.5, "delta_g_kj_per_mol": 42.5}
{"reaction": "C#CN(O)c1[nH]cnc1C(C)=O + chlorine (ClCl) = C#CN(O)c1[nH]cnc1C(=O)CCl + hydrogen chloride (Cl)", "reaction_enthalpy_kj_per_mol": -100.1, "delta_g_kj_per_mol": -96.9}